**Calculated bond dissociation enthalpy by substituent (isolated molecules, 298.15 K, ±0.02 eV)**

substituent: molecule | product | bond dissociation enthalpy (eV)
- hydroxy: OCc1cnccc1O | OCc1[c]nccc1O + [H] | 4.592
- tert-butyl: CC(C)(C)c1ccncc1CO | CC(C)(C)c1ccn[c]c1CO + [H] | 4.617
- isopropyl: CC(C)c1ccncc1CO | CC(C)c1ccn[c]c1CO + [H] | 4.631
- ethyl: CCc1ccncc1CO | CCc1ccn[c]c1CO + [H] | 4.634
- mercapto: OCc1cnccc1S | OCc1[c]nccc1S + [H] | 4.635
- H: 3-hydroxymethylpyridine (OCc1cccnc1) | OCc1[c]nccc1 + [H] | 4.636
- amino: Nc1ccncc1CO | Nc1ccn[c]c1CO + [H] | 4.637
- hydroxymethyl: OCc1ccncc1CO | OCc1[c]nccc1CO + [H] | 4.638
- acetamido: CC(=O)Nc1ccncc1CO | CC(=O)Nc1ccn[c]c1CO + [H] | 4.639
- dimethylamino: CN(C)c1ccncc1CO | CN(C)c1ccn[c]c1CO + [H] | 4.642
- methyl: Cc1ccncc1CO | Cc1ccn[c]c1CO + [H] | 4.642
- cyclopropyl: OCc1cnccc1C1CC1 | OCc1[c]nccc1C1CC1 + [H] | 4.643
- vinyl: C=Cc1ccncc1CO | C=Cc1ccn[c]c1CO + [H] | 4.644
- phenyl: OCc1cnccc1-c1ccccc1 | OCc1[c]nccc1-c1ccccc1 + [H] | 4.649
- carbamoyl: NC(=O)c1ccncc1CO | NC(=O)c1ccn[c]c1CO + [H] | 4.658
- fluoro: OCc1cnccc1F | OCc1[c]nccc1F + [H] | 4.661
- bromo: OCc1cnccc1Br | OCc1[c]nccc1Br + [H] | 4.662
- methylsulfonyl: CS(=O)(=O)c1ccncc1CO | CS(=O)(=O)c1ccn[c]c1CO + [H] | 4.665
- benzyl: OCc1cnccc1Cc1ccccc1 | OCc1[c]nccc1Cc1ccccc1 + [H] | 4.665
- methylthio: CSc1ccncc1CO | CSc1ccn[c]c1CO + [H] | 4.667
- chloro: OCc1cnccc1Cl | OCc1[c]nccc1Cl + [H] | 4.669
- aminomethyl: NCc1ccncc1CO | NCc1ccn[c]c1CO + [H] | 4.670
- ethynyl: C#Cc1ccncc1CO | C#Cc1ccn[c]c1CO + [H] | 4.673
- methoxy: COc1ccncc1CO | COc1ccn[c]c1CO + [H] | 4.679
- acetyl: CC(=O)c1ccncc1CO | CC(=O)c1ccn[c]c1CO + [H] | 4.681
- acetoxy: CC(=O)Oc1ccncc1CO | CC(=O)Oc1ccn[c]c1CO + [H] | 4.681
- methoxycarbonyl: COC(=O)c1ccncc1CO | COC(=O)c1ccn[c]c1CO + [H] | 4.682
- carboxy: O=C(O)c1ccncc1CO | O=C(O)c1ccn[c]c1CO + [H] | 4.687
- formyl: O=Cc1ccncc1CO | O=Cc1ccn[c]c1CO + [H] | 4.689
- trifluoromethyl: OCc1cnccc1C(F)(F)F | OCc1[c]nccc1C(F)(F)F + [H] | 4.693
- cyano: N#Cc1ccncc1CO | N#Cc1ccn[c]c1CO + [H] | 4.693
- nitro: O=[N+]([O-])c1ccncc1CO | O=[N+]([O-])c1ccn[c]c1CO + [H] | 4.699